## Electron affinities of radicals, calculated (isolated molecules, 298.15 K, from a machine-learned potential, ±2 kJ/mol)

radical: anion, electron affinity (kJ/mol)
O=[N+]([O-])C1CCCC([S])O1: O=[N+]([O-])C1CCCC([S-])O1, 267.9